**Computed conformers (isolated molecules, atoms numbered as in the SMILES, hydrogens last, ±0.4 kJ/mol)**

C#C[C@@H]1[C@@H](CO)N(P(C)C)[C@@]2(S(C)(=O)=O)CCNC[C@H]12:

{"conformer": "1", "shape": "C3-C4-C5-O6 -59°; C4-C5-O6-H26 -60°; C4-N7-P8-C9 84°; N7-C11-S12-C13 96°; N7 on C11 equatorial; S12 on C11 axial; C3 on C20 equatorial", "delta_e_kj_per_mol": 0.0}
{"conformer": "2", "shape": "C3-C4-C5-O6 -71°; C4-C5-O6-H26 56°; C4-N7-P8-C9 85°; N7-C11-S12-C13 95°; N7 on C11 equatorial; S12 on C11 axial; C3 on C20 equatorial", "delta_e_kj_per_mol": 0.4}
{"conformer": "3", "shape": "C3-C4-C5-O6 62°; C4-C5-O6-H26 49°; C4-N7-P8-C9 -21°; N7-C11-S12-C13 93°; hydrogen bond N18-H···O15 2.19 Å", "delta_e_kj_per_mol": 3.2}
{"conformer": "4", "shape": "C3-C4-C5-O6 60°; C4-C5-O6-H26 53°; C4-N7-P8-C9 71°; N7-C11-S12-C13 178°", "delta_e_kj_per_mol": 10.6}
{"conformer": "5", "shape": "C3-C4-C5-O6 -58°; C4-C5-O6-H26 -60°; C4-N7-P8-C9 -21°; N7-C11-S12-C13 95°; hydrogen bond N18-H···O15 2.20 Å", "delta_e_kj_per_mol": 14.4}

C#C[C@@H]1[C@@H](CO)N(P(C)C)[C@]2(S(C)(=O)=O)CCNC[C@@H]12:

{"conformer": "1", "shape": "C3-C4-C5-O6 81°; C4-C5-O6-H26 -47°; C4-N7-P8-C9 56°; N7-C11-S12-C13 -47°; N7 on C11 equatorial; S12 on C11 axial; C3 on C20 equatorial; hydrogen bond O6-H···O15 1.90 Å", "delta_e_kj_per_mol": 0.0}
{"conformer": "2", "shape": "C3-C4-C5-O6 81°; C4-C5-O6-H26 -48°; C4-N7-P8-C9 55°; N7-C11-S12-C13 -46°; N7 on C11 equatorial; S12 on C11 axial; C3 on C20 equatorial; hydrogen bond O6-H···O14 1.90 Å", "delta_e_kj_per_mol": 2.2}
{"conformer": "3", "shape": "C3-C4-C5-O6 -150°; C4-C5-O6-H26 173°; C4-N7-P8-C9 68°; N7-C11-S12-C13 -75°; N7 on C11 equatorial; S12 on C11 axial; C3 on C20 equatorial", "delta_e_kj_per_mol": 12.5}
{"conformer": "4", "shape": "C3-C4-C5-O6 -155°; C4-C5-O6-H26 172°; C4-N7-P8-C9 -30°; N7-C11-S12-C13 -52°; hydrogen bond N18-H···O14 2.11 Å", "delta_e_kj_per_mol": 22.0}
{"conformer": "5", "shape": "C3-C4-C5-O6 -50°; C4-C5-O6-H26 -56°; C4-N7-P8-C9 70°; N7-C11-S12-C13 -173°", "delta_e_kj_per_mol": 29.5}